Reaction enthalpies from bond strengths (calculated, gas phase, 298.15 K, bond dissociation enthalpies in kcal/mol, ±0.5 kcal/mol):

O=CC=Cc1cccs1 + Cl (hydrogen chloride) → O=CC=CCl + c1ccsc1 (thiophene)
Broken: C-C in O=CC=Cc1cccs1 124.8, Cl-H in Cl (hydrogen chloride) 103.0
Formed: C-Cl in O=CC=CCl 95.1, C-H in c1ccsc1 (thiophene) 117.9
ΔH = 227.8 - 213.0 = 14.8 kcal/mol

CC(=O)OCC=CC#N + Br (hydrogen bromide) → CC(=O)Br + N#CC=CCO
Broken: C-O in CC(=O)OCC=CC#N 99.8, Br-H in Br (hydrogen bromide) 87.2
Formed: C-Br in CC(=O)Br 69.3, O-H in N#CC=CCO 105.9
ΔH = 187.0 - 175.2 = 11.8 kcal/mol